## Computed geometry (gas phase, Å, at the energy minimum)

24
C9H7BN2O5
N 1.4387 0.8784 1.5947
C -2.5314 -1.8914 -0.2999
H 1.1149 -2.2305 1.7906
H 1.7573 -0.6251 -1.6715
C -3.0171 -0.6580 -0.6750
H -1.9433 2.2364 -1.2567
C -0.7852 0.2765 -0.4235
O -0.2551 2.5306 -0.9563
H 4.0568 2.6513 1.1639
H -4.0587 -0.5017 -0.9139
O 2.1591 -1.0270 -0.9015
O 2.2696 2.3190 0.1453
O 1.7282 -2.1530 1.0597
C 3.1224 2.1216 1.1724
C -0.2812 -1.0063 -0.0799
C 1.2496 1.5008 0.4784
B 1.2532 -1.3682 0.0630
C -1.1707 -2.0698 -0.0219
C 0.0366 1.4851 -0.3823
H -3.2061 -2.7340 -0.2405
C -2.1463 0.4322 -0.7662
N 2.6880 1.2937 2.0579
O -2.6744 1.5986 -1.1552
H -0.8047 -3.0592 0.2182
SMILES: O=C(c1nnco1)c1c(O)cccc1B(O)O

25
C11H9F3O2
C -0.9100 -0.7570 2.4466
F -0.5915 4.6026 -1.2703
F 1.4181 3.8586 -1.4897
H -1.2582 2.7156 -2.9428
C 0.2247 3.9209 -2.0866
F 0.3733 4.6518 -3.1977
H -1.1678 1.1056 1.4373
C 0.8978 -3.8064 1.1404
C 0.3024 -2.4526 1.2560
H 0.7723 0.2042 -1.7108
H 0.9880 -1.9314 -0.6956
C 0.4494 -1.5848 0.1761
C -0.3815 -2.0433 2.3971
C -0.3234 2.5528 -2.4048
C -0.7641 0.1051 1.3703
H -1.4309 -0.4242 3.3328
O 0.6947 -4.5648 2.2371
C -0.0884 -0.3003 0.2120
H 0.3810 2.0707 -3.0805
C -0.5440 1.7297 -1.1761
H 1.1200 -5.4113 2.0534
H -1.2558 2.1178 -0.4581
O 1.5032 -4.2107 0.1801
H -0.4902 -2.7179 3.2321
C 0.0809 0.5692 -0.9583
SMILES: O=C(O)c1cccc(/C=C/CC(F)(F)F)c1

25
C11H9F3O2
C -1.7928 1.5595 -1.4623
C 1.9085 -0.7021 1.4731
H -1.6459 1.4173 -0.3943
C -3.1953 1.1198 -1.7925
C 0.2045 0.0461 -1.7945
C 3.2963 -0.6177 1.9912
O 4.2497 -0.2596 1.3473
H 2.5254 0.0124 -0.4398
C 1.6853 -0.3246 0.1524
C -0.6474 -0.8367 0.4043
C 0.4021 -0.3671 -0.3924
H -1.2451 -1.5832 2.3217
H -1.6375 -0.9273 -0.0194
F -3.3967 -0.1776 -1.5244
C 0.8522 -1.1473 2.2667
F -4.0964 1.8112 -1.0851
C -0.7525 0.8493 -2.2722
H 0.9444 -0.3200 -2.4969
H 1.0350 -1.4428 3.2884
F -3.4823 1.3020 -3.0872
O 3.3965 -0.9875 3.2844
C -0.4231 -1.2192 1.7222
H 4.3293 -0.8941 3.5134
H -0.7562 1.0593 -3.3339
H -1.7578 2.6298 -1.6700
SMILES: O=C(O)c1cccc(/C=C\CC(F)(F)F)c1

29
C15H11NO2
H 1.7459 3.4514 -0.5020
C -4.1069 -2.0724 -0.6960
C 3.7907 3.0699 -2.1699
H -4.3916 -3.3824 1.0899
C 2.9530 -0.2094 -0.6386
C 1.4385 1.4547 0.2195
C 1.2248 -0.9507 0.9545
C 3.5864 0.7480 -1.4126
C -2.3689 -1.0666 0.2784
H 1.9027 -1.7168 1.3141
H -0.8932 0.3949 -0.0680
H 0.6312 1.7520 0.8731
C 3.1405 2.0712 -1.3722
H -2.2001 0.1326 2.7107
H -0.3680 -1.9876 1.8045
C 2.0718 2.4225 -0.5476
C -1.2123 -0.2514 0.7477
H 3.3010 -1.2333 -0.6666
H -4.8701 -2.3594 -1.3966
N 4.3150 3.8741 -2.8182
C -3.1048 -1.0610 -0.8605
H -2.9501 -0.4193 -1.7095
C -3.9032 -2.6075 0.5297
C 1.8586 0.1208 0.1708
C -0.0771 -1.1242 1.2196
C -1.6570 0.6449 1.8989
O -1.4327 1.8284 1.9451
H 4.4220 0.4831 -2.0435
O -2.8461 -2.0062 1.1449
SMILES: N#Cc1ccc(/C=C\[C@H](C=O)c2ccco2)cc1

18
C6H10FN
H 0.7961 -1.3453 0.6699
H -2.6222 -1.3771 0.3369
H 2.8780 -0.4082 1.3651
H -2.8316 -2.2827 -1.8176
H -1.3894 -1.6954 -2.2873
H -1.2046 -2.3813 0.0443
F 1.7420 3.0933 0.4790
H 3.1991 1.4156 1.2600
C 0.7916 2.1183 0.2431
C -0.8467 -0.2924 -0.0830
C -1.7313 -1.4791 -0.2860
H -1.2732 0.6598 -0.3781
H -0.0930 2.3694 0.8302
C 1.3016 0.7580 0.6099
H 0.5305 2.1595 -0.8153
C 0.4000 -0.3713 0.4006
C 2.5317 0.5825 1.1068
N -2.1788 -1.5236 -1.6785
SMILES: C=C(/C=C/CN)CF

35
C13H15FN4OS
H 2.3950 -2.1151 -0.0726
C -2.0755 -2.1838 -1.3256
H -3.6063 0.1753 -1.3596
C -3.4945 -0.4461 -0.4635
H 1.4739 4.3832 -0.2463
H 3.2750 0.4553 2.1741
H -4.3454 -3.4478 -1.6925
F 4.0248 2.8025 3.0546
O 3.0477 4.9629 1.7412
H -1.3960 -1.6877 1.3270
H 0.5185 -0.4810 2.0682
C 1.5803 -0.2805 0.1453
N 2.6904 -1.2226 0.3066
S -1.7943 -2.9433 -2.8316
C 3.1916 2.5838 2.0111
C 2.0069 1.1103 0.5537
H 1.2235 -0.2308 -0.8881
C 2.8639 1.2992 1.6389
H 3.6450 4.8932 2.4915
N 0.2062 -2.4077 -1.4983
N -3.3177 -1.8525 -0.8193
H 3.4748 -0.9118 -0.2551
C 2.7042 3.7073 1.3546
H -5.3595 -2.1709 -1.0121
H 0.8525 2.0871 -0.9621
C -0.8375 -1.9639 -0.7383
H -2.6427 -0.0894 0.1061
C 0.4434 -0.7418 1.0190
C -0.6219 -1.4411 0.6093
C -4.4476 -2.3720 -1.5689
C 1.5127 2.2266 -0.1162
H -4.5334 -1.9048 -2.5588
N -0.1202 -2.9584 -2.6143
H -4.3903 -0.3505 0.1460
C 1.8528 3.5169 0.2762
SMILES: CN(C)c1snnc1/C=C\[C@H](N)c1ccc(O)c(F)c1